Computed geometry and vibrations (gas phase, Å, at the energy minimum):

COCC(=O)CCC(=O)c1ccc(OC)cc1, C13H16O4:

33
COCC(=O)CCC(=O)c1ccc(OC)cc1 C13H16O4
O 0.62 -1.29 0.33
C -0.85 0.17 -0.79
H 2.57 -1.99 3.60
C 3.83 -1.53 1.36
C -1.04 1.21 -1.71
H 3.06 -2.31 1.34
H 2.53 -0.24 3.26
H -6.57 1.90 -1.21
O -4.59 1.81 -1.53
C 3.28 -0.35 0.59
C 1.68 0.11 -1.27
H -5.90 0.26 -1.06
H 1.49 0.01 -2.34
C -5.73 1.32 -0.84
H 3.59 -0.88 4.53
H -4.07 -0.21 0.23
H 3.79 -0.28 -1.46
C 3.16 -1.07 3.55
C 0.48 -0.41 -0.51
H -5.63 1.46 0.23
H -1.81 -1.12 0.61
C -2.30 1.74 -1.94
O 3.14 0.74 1.07
H 1.79 1.17 -1.06
H -0.20 1.62 -2.25
H -2.46 2.54 -2.64
C -3.23 0.19 -0.32
C -3.40 1.23 -1.24
C -1.96 -0.32 -0.10
C 2.94 -0.63 -0.86
H 2.84 -1.70 -1.03
O 4.25 -1.24 2.66
H 4.70 -1.92 0.82

Vibrational wavenumbers, cm⁻¹: 23, 30, 36, 63, 81, 96, 125, 129, 139, 170, 228, 229, 245, 281, 304, 322, 331, 364, 423, 430, 453, 489, 502, 522, 565, 607, 641, 676, 720, 741, 818, 831, 834, 848, 880, 959, 968, 984, 991, 1013, 1026, 1032, 1056, 1078, 1111, 1132, 1172, 1182, 1184, 1189, 1213, 1218, 1233, 1245, 1275, 1303, 1325, 1333, 1345, 1375, 1396, 1413, 1449, 1454, 1458, 1466, 1481, 1487, 1497, 1508, 1517, 1520, 1556, 1623, 1654, 1727, 1787, 2987, 3010, 3028, 3047, 3054, 3065, 3094, 3095, 3100, 3107, 3148, 3163, 3196, 3203, 3212, 3223
Zero-point energy: 711 kJ/mol
Entropy at 298.15 K (vibrations below 60 cm^-1 counted as 60): 558.5 J/(mol K)
Rotational constants (GHz): 1.253, 0.173, 0.162

C=C(CO/C=C/C(=O)OC)C(C)(C)C, C11H18O3:

32
C=C(CO/C=C/C(=O)OC)C(C)(C)C C11H18O3
O 2.05 -2.89 -1.00
C -0.45 1.43 -1.12
C -0.54 3.03 1.34
H 0.63 1.42 -0.95
C 0.70 -1.11 -1.59
O 1.10 -2.96 -3.04
H -2.53 -0.24 -0.99
H -1.30 1.64 3.49
H 0.94 -0.73 -0.61
O -0.74 0.69 -2.30
H 0.21 3.32 0.60
H -0.74 2.45 -1.36
C -2.23 0.13 -0.02
H 1.41 1.11 1.03
H -2.80 -0.21 0.83
C 0.65 0.88 1.78
H 3.28 -4.07 -2.18
H -1.49 3.51 1.07
C -0.70 1.51 1.43
H 0.57 -0.20 1.86
C -1.67 1.20 2.57
C -0.12 -0.49 -2.45
C 2.64 -4.16 -1.31
H -0.35 -0.94 -3.40
H -0.22 3.43 2.30
H 3.22 -4.43 -0.43
H -2.66 1.61 2.37
H 1.87 -4.90 -1.51
C -1.20 0.96 0.11
C 1.27 -2.39 -1.99
H -1.77 0.13 2.73
H 1.01 1.27 2.74

Vibrational wavenumbers, cm⁻¹: 37, 38, 49, 78, 104, 139, 155, 200, 212, 224, 252, 276, 292, 306, 322, 328, 342, 370, 382, 392, 442, 460, 514, 561, 593, 737, 745, 751, 763, 841, 872, 931, 944, 946, 955, 958, 961, 1002, 1002, 1037, 1052, 1058, 1070, 1173, 1186, 1195, 1223, 1245, 1252, 1267, 1310, 1324, 1350, 1372, 1399, 1401, 1414, 1427, 1450, 1478, 1487, 1492, 1495, 1498, 1503, 1509, 1513, 1516, 1530, 1681, 1699, 1773, 3028, 3030, 3035, 3045, 3063, 3101, 3105, 3107, 3110, 3112, 3113, 3117, 3144, 3169, 3176, 3210, 3240, 3257
Zero-point energy: 724 kJ/mol
Entropy at 298.15 K (vibrations below 60 cm^-1 counted as 60): 525.6 J/(mol K)
Rotational constants (GHz): 1.157, 0.329, 0.289

CN(/C=C/[SiH3])CN, C4H12N2Si:

19
CN(/C=C/[SiH3])CN C4H12N2Si
C 2.04 -0.31 0.31
C -0.11 0.40 -0.52
H -3.51 -0.39 -2.06
N 2.04 -1.75 0.42
Si -2.45 0.64 -1.99
H -1.55 0.48 -3.15
H -0.32 -0.58 2.06
N 0.78 0.38 0.53
H 1.37 -2.16 -0.22
H -1.93 0.55 0.51
C 0.25 0.34 1.87
H -0.42 1.19 2.02
C -1.45 0.51 -0.46
H 0.38 0.33 -1.49
H 1.07 0.41 2.58
H -3.14 1.95 -2.11
H 2.76 0.08 1.04
H 1.80 -2.05 1.35
H 2.39 -0.04 -0.68

Vibrational wavenumbers, cm⁻¹: 65, 110, 138, 149, 155, 226, 294, 302, 314, 449, 462, 556, 658, 668, 794, 808, 854, 901, 910, 951, 955, 987, 996, 1084, 1103, 1148, 1193, 1206, 1306, 1363, 1379, 1404, 1430, 1458, 1494, 1494, 1523, 1650, 1669, 2226, 2235, 2236, 2992, 3067, 3086, 3120, 3130, 3138, 3159, 3508, 3598
Zero-point energy: 419 kJ/mol
Entropy at 298.15 K (vibrations below 60 cm^-1 counted as 60): 399.2 J/(mol K)
Rotational constants (GHz): 4.428, 0.923, 0.833

C=C(C)c1ncccc1CCO, C10H13NO:

25
C=C(C)c1ncccc1CCO C10H13NO
H -0.62 -0.43 2.09
H 1.29 3.28 -1.91
H -0.54 -3.50 -0.37
H 1.50 -1.24 1.12
C 0.88 0.45 -0.07
N -0.63 0.51 -1.95
C 1.39 1.69 -0.46
H -2.72 -0.98 -1.34
H 2.16 2.15 0.14
C -0.14 -0.11 -0.87
C -0.78 -1.42 -0.58
C -2.27 -1.40 -0.44
C 0.90 2.32 -1.59
H -0.22 1.85 1.81
C 0.32 0.06 2.34
H 2.28 0.29 1.52
H 0.69 -0.37 3.27
H -0.53 2.15 -3.19
H -2.66 -2.40 -0.26
C 1.34 -0.17 1.23
H -2.57 -0.76 0.40
O 0.12 1.44 2.61
C -0.11 1.69 -2.30
H 1.01 -2.55 -0.69
C -0.06 -2.55 -0.53

Vibrational wavenumbers, cm⁻¹: 40, 73, 82, 114, 159, 196, 206, 262, 306, 330, 348, 394, 434, 491, 548, 561, 575, 607, 693, 733, 808, 812, 829, 881, 927, 947, 954, 970, 998, 1025, 1045, 1070, 1083, 1091, 1122, 1163, 1188, 1219, 1226, 1271, 1292, 1343, 1366, 1384, 1407, 1421, 1442, 1475, 1480, 1484, 1489, 1504, 1518, 1611, 1630, 1696, 3022, 3032, 3064, 3102, 3109, 3130, 3134, 3144, 3174, 3180, 3209, 3233, 3818
Zero-point energy: 554 kJ/mol
Entropy at 298.15 K (vibrations below 60 cm^-1 counted as 60): 447.4 J/(mol K)
Rotational constants (GHz): 1.003, 0.981, 0.620

C=C[C@@H](O/C=C/c1ccc(OC)cc1)[S@@](C)=O, C13H16O3S:

33
C=C[C@@H](O/C=C/c1ccc(OC)cc1)[S@@](C)=O C13H16O3S
H -2.33 0.14 -1.03
H -2.80 2.17 -5.13
C -1.08 2.50 -3.09
C 0.53 1.89 -1.41
C 1.31 -3.92 1.92
C 1.28 -1.67 3.97
C -0.36 0.96 -0.86
H -2.62 3.88 -5.59
H 1.50 2.05 -0.96
H -3.40 3.45 -4.05
H -2.98 1.47 -2.97
C -1.99 1.60 -2.55
C 2.54 -1.42 4.29
H 2.09 0.25 0.16
H 0.86 3.37 -2.94
H 2.07 -3.44 1.30
O -1.03 -3.38 3.03
C -1.62 0.84 -1.44
H 1.67 -4.07 2.94
C 0.68 -1.37 2.64
H 0.60 -2.13 4.67
C -2.62 3.18 -4.76
H 2.92 -1.66 5.27
S -0.15 -2.89 1.95
C 1.23 -0.14 0.68
C 0.18 2.65 -2.51
O 1.65 -0.89 1.75
H 1.01 -4.87 1.48
C -0.02 0.11 0.29
H -0.86 -0.35 0.80
O -1.33 3.29 -4.17
H -0.15 -0.67 2.75
H 3.22 -0.96 3.58

Vibrational wavenumbers, cm⁻¹: 21, 29, 46, 55, 84, 98, 113, 139, 163, 179, 185, 216, 237, 253, 262, 288, 312, 348, 394, 398, 416, 425, 448, 520, 534, 556, 606, 647, 660, 689, 729, 786, 798, 812, 828, 851, 887, 934, 942, 952, 955, 955, 974, 983, 1016, 1029, 1035, 1083, 1104, 1128, 1136, 1183, 1190, 1200, 1214, 1239, 1262, 1284, 1314, 1318, 1329, 1337, 1353, 1366, 1373, 1450, 1453, 1454, 1465, 1480, 1507, 1518, 1556, 1622, 1662, 1687, 1699, 3022, 3035, 3050, 3090, 3158, 3159, 3161, 3164, 3175, 3182, 3184, 3189, 3206, 3213, 3220, 3256
Zero-point energy: 695 kJ/mol
Entropy at 298.15 K (vibrations below 60 cm^-1 counted as 60): 572.6 J/(mol K)
Rotational constants (GHz): 1.124, 0.148, 0.137